Electron affinities of radicals (computed, isolated molecules, 298.15 K, ±0.4 kcal/mol)

radical: anion; electron affinity (kcal/mol)
[NH]c1cnn[nH]1: [NH-]c1cnn[nH]1; 43.1
NC1=CN=N[N]1: Nc1cnn[n-]1; 60.8